**Conformers (computed, gas phase, atoms numbered as in the SMILES, hydrogens last, machine-learned potential, ±0.004 eV)**

CO[C@@H](C)Oc1nonc1C(=O)c1cccc(/C=N/O)c1C#N:

conformer: shape | energy above the lowest (eV)
1: C1-O2-C3-C4 173°; O2-C3-O5-C6 150°; C3-O5-C6-N7 13°; N9-C10-C11-O12 137°; C10-C11-C13-C14 136° | 0.000
2: C1-O2-C3-C4 174°; O2-C3-O5-C6 103°; C3-O5-C6-N7 9°; N9-C10-C11-O12 143°; C10-C11-C13-C14 137° | 0.009
3: C1-O2-C3-C4 173°; O2-C3-O5-C6 105°; C3-O5-C6-N7 -7°; N9-C10-C11-O12 159°; C10-C11-C13-C14 -38° | 0.082

COC[C@@H]1CCN1:

1: C1-O2-C3-C4 -176°; O2-C3-C4-C5 177° | 0.000
2: C1-O2-C3-C4 -179°; O2-C3-C4-C5 49° | 0.020
3: C1-O2-C3-C4 71°; O2-C3-C4-C5 158° | 0.049
4: C1-O2-C3-C4 -179°; O2-C3-C4-C5 -74° | 0.057
5: C1-O2-C3-C4 91°; O2-C3-C4-C5 43° | 0.058